Geometry, computed (gas phase, Å, at the energy minimum):

COc1nc(N)cnc1Br, C5H6BrN3O

16
C5H6BrN3O
H -1.17 2.48 -0.06
N 1.91 -1.32 -0.41
C 1.18 -1.71 0.64
H 1.54 -2.56 1.20
C 0.31 0.40 -0.74
C 1.49 -0.29 -1.10
H -1.42 -0.74 2.38
H -1.39 2.92 -1.77
C 0.02 -1.03 1.00
H -0.33 -1.97 2.77
O -0.07 1.44 -1.48
N -0.41 0.02 0.30
H -2.11 1.42 -1.12
N -0.78 -1.44 2.04
Br 2.50 0.28 -2.58
C -1.27 2.10 -1.07

Rotational constants (GHz): 1.583, 0.658, 0.466

CO[C@@]1(S(N)(=O)=O)C[C@@]1(/C=N\O)OC(C)(C)C, C9H18N2O5S

35
C9H18N2O5S
H -2.70 -1.39 -0.44
H -2.55 1.52 1.88
N 0.41 -0.49 2.84
H 2.56 1.63 0.69
H -3.74 0.89 -0.97
C 0.55 0.53 2.10
O -0.66 1.27 0.11
N 1.97 -2.57 -0.05
H 1.69 -2.80 -0.99
H 0.16 -2.33 2.85
C -1.73 -0.89 -0.45
C 0.53 0.74 0.61
H -2.01 -0.15 2.16
H 1.15 0.07 -3.66
O 0.93 -0.18 -1.67
C 1.45 0.08 -0.42
C 1.58 0.49 -2.75
H -2.86 2.36 -0.50
O 3.66 -1.09 -1.05
H -1.34 -0.88 -1.46
H 1.45 2.28 -0.64
O 3.09 -0.87 1.36
H -3.57 0.15 1.39
C 1.70 1.48 0.05
C -2.75 1.34 -0.87
H -2.28 1.37 -1.85
C -2.54 0.51 1.47
S 2.70 -1.12 0.01
H 2.65 0.31 -2.73
C -1.90 0.52 0.09
O 0.20 -1.69 2.13
H 0.68 1.44 2.67
H 1.21 -2.61 0.62
H 1.37 1.56 -2.72
H -1.06 -1.47 0.19

Rotational constants (GHz): 0.663, 0.388, 0.312

N#CC(N)(N)CC(N)=O, C4H8N4O

17
C4H8N4O
H -2.26 1.17 -0.86
C 1.50 0.35 -0.06
C -2.04 -0.70 0.85
H 2.74 0.11 1.56
H -0.67 1.51 -1.08
H 0.55 -1.15 1.12
H 3.49 0.71 0.12
C -0.98 -0.20 -0.05
N -1.35 1.17 -0.41
N -2.87 -1.10 1.55
H 0.19 0.51 1.61
H -1.71 -1.31 -1.60
N -0.83 -1.18 -1.11
C 0.32 -0.15 0.75
N 2.67 0.40 0.61
H -0.16 -0.82 -1.78
O 1.41 0.69 -1.23

Rotational constants (GHz): 3.189, 1.044, 0.940